Conformers of C[C@H]([C@H]1OCC[C@H]2CCCC[C@@H]2O1)N1CC[C@@H]2OCC[C@@H]21, calculated (gas phase, atoms numbered as in the SMILES, hydrogens last, ±0.4 kJ/mol)

conformer: shape | energy above the lowest (kJ/mol)
- 1: C1-C2-C3-O4 61°; C1-C2-N14-C15 76°; C6 on C7 equatorial; O13 on C12 equatorial | 0.0
- 2: C1-C2-C3-O4 -62°; C1-C2-N14-C15 179°; C6 on C7 equatorial; O13 on C12 equatorial | 3.8
- 3: C1-C2-C3-O4 -177°; C1-C2-N14-C15 79°; C6 on C7 equatorial; O13 on C12 equatorial | 4.4
- 4: C1-C2-C3-O4 56°; C1-C2-N14-C15 -146°; C6 on C7 equatorial; O13 on C12 equatorial | 9.6
- 5: C1-C2-C3-O4 65°; C1-C2-N14-C15 -77°; C6 on C7 equatorial; O13 on C12 equatorial | 21.2